## Geometry of O=C(O)C[C@H]1CC[C@H]1Oc1ccccc1, C12H14O3 (computed, gas phase, Å, at the energy minimum)

29
C12H14O3
C -1.723 -0.330 -2.610
H -0.160 -0.813 -1.282
C 1.223 -0.368 1.148
H -2.824 2.316 0.054
H 5.019 -0.612 0.433
C -1.253 0.871 -0.471
C 1.954 -1.463 1.611
O -1.798 -1.534 -3.215
C 1.858 0.639 0.426
H -2.129 -1.367 -4.107
H -1.746 -1.232 -0.696
H 1.437 -2.232 2.168
C -1.188 -0.448 -1.211
H 3.714 1.325 -0.387
C -2.681 1.239 0.001
H 1.308 1.488 0.052
C -2.354 0.619 1.381
C 3.312 -1.546 1.354
C 3.227 0.541 0.176
H -0.728 1.638 -1.036
H -2.644 -0.429 1.433
H -2.697 1.132 2.275
C -0.872 0.735 1.026
H -3.503 0.804 -0.561
O -2.046 0.690 -3.160
H 3.870 -2.398 1.717
C 3.960 -0.543 0.634
O -0.108 -0.378 1.438
H -0.428 1.657 1.409

Rotational constants (GHz): 0.938, 0.361, 0.306